Geometry and vibrations, calculated (isolated molecules, Å, at the energy minimum)

COC(=O)[C@@]12C[C@@H](C#C[C@H]3CO3)CCCO[C@@H]1[C@@H](SC)C2, C16H22O4S

43
COC(=O)[C@@]12C[C@@H](C#C[C@H]3CO3)CCCO[C@@H]1[C@@H](SC)C2 C16H22O4S
C -1.24 -1.12 -1.71
H -2.26 2.90 -0.05
S -3.67 -1.36 -0.29
C -1.25 2.92 -0.46
H 0.59 -4.20 1.82
C 2.12 1.18 0.48
C 2.21 2.38 0.55
H -1.78 -0.34 -2.24
H -1.43 -1.51 1.32
C 2.32 3.82 0.66
C 1.10 -0.73 -0.74
C 1.71 -0.88 1.77
C 0.43 -3.12 1.70
H 1.33 -1.78 -0.97
C 2.04 -0.28 0.39
H 2.22 -2.73 2.74
O 1.59 4.61 -0.28
C 3.01 4.61 -0.37
H 3.49 5.54 -0.09
H -0.22 -2.78 2.51
C -1.03 -1.82 0.34
O -0.24 -2.97 0.46
H 3.41 4.09 -1.22
C -2.07 -2.03 -0.78
H -2.18 -3.07 -1.08
H 2.43 -2.78 1.01
O -1.08 0.91 1.21
C -4.52 -1.54 -1.87
H -0.64 -1.69 -2.41
C -0.83 0.69 0.05
H 1.33 -0.14 -1.63
H -1.20 3.56 -1.34
O -0.88 1.61 -0.92
H 2.30 4.21 1.67
H -5.53 -1.15 -1.73
H 2.44 -0.48 2.47
H -4.02 -0.96 -2.64
H 0.74 -0.52 2.10
H 3.04 -0.63 0.12
C -0.40 -0.66 -0.49
H -0.55 3.26 0.29
C 1.77 -2.41 1.80
H -4.58 -2.58 -2.15

Vibrational wavenumbers, cm⁻¹: 22, 25, 32, 60, 65, 76, 95, 105, 120, 146, 155, 159, 165, 172, 187, 208, 220, 244, 260, 278, 295, 330, 341, 368, 371, 396, 430, 474, 501, 518, 530, 534, 574, 648, 706, 730, 735, 749, 786, 790, 832, 845, 870, 875, 911, 916, 951, 966, 970, 976, 980, 993, 1020, 1031, 1057, 1063, 1079, 1086, 1100, 1109, 1140, 1154, 1158, 1164, 1168, 1183, 1192, 1205, 1213, 1217, 1234, 1243, 1257, 1266, 1276, 1283, 1289, 1321, 1325, 1345, 1355, 1357, 1385, 1392, 1399, 1405, 1420, 1428, 1472, 1475, 1476, 1481, 1486, 1490, 1491, 1502, 1502, 1511, 1524, 1775, 2308, 3008, 3010, 3026, 3040, 3046, 3048, 3056, 3062, 3072, 3072, 3088, 3091, 3093, 3096, 3116, 3125, 3136, 3145, 3156, 3161, 3191, 3216
Zero-point energy: 9.767 eV
Entropy at 298.15 K (vibrations below 60 cm^-1 counted as 60): 646.0 J/(mol K)
Rotational constants (GHz): 0.425, 0.205, 0.153

COC(=O)[C@@]12C[C@@H](C(F)F)[C@H]1CS[C@H]2S(N)(=O)=O, C9H13F2NO4S2

31
COC(=O)[C@@]12C[C@@H](C(F)F)[C@H]1CS[C@H]2S(N)(=O)=O C9H13F2NO4S2
H -0.10 0.32 -2.78
N 1.28 2.55 2.10
H -2.05 -0.17 1.41
H -1.94 0.84 -1.45
H 1.06 1.62 2.45
O 1.49 -1.24 0.12
C 0.06 -0.35 -1.94
C -1.28 -1.12 -1.63
H 2.94 -2.55 0.64
S 1.40 2.57 0.48
H 0.61 3.24 2.43
H -0.57 -2.49 -0.05
F -2.40 -2.91 -0.67
C -0.10 1.88 -0.26
C -0.11 0.38 -0.58
O 0.36 -0.18 1.73
F -0.59 -3.35 -1.83
H 1.63 -2.39 1.85
H -3.39 0.55 0.46
S -1.62 2.15 0.78
H -0.20 2.46 -1.18
C -1.60 0.09 -0.73
C 2.27 -1.86 1.15
C 0.59 -0.37 0.55
C -1.15 -2.46 -0.96
H -1.95 -1.26 -2.48
C -2.31 0.45 0.56
H 0.96 -0.93 -2.08
O 1.43 3.95 0.10
O 2.44 1.67 0.12
H 2.84 -1.10 1.68

Vibrational wavenumbers, cm⁻¹: 42, 52, 67, 82, 89, 103, 139, 167, 172, 192, 210, 232, 237, 263, 283, 305, 326, 358, 376, 388, 416, 462, 484, 492, 509, 554, 568, 578, 621, 671, 703, 726, 746, 783, 827, 836, 866, 913, 941, 950, 968, 1011, 1013, 1053, 1075, 1104, 1128, 1130, 1136, 1154, 1171, 1184, 1192, 1202, 1213, 1220, 1229, 1246, 1260, 1275, 1287, 1333, 1375, 1378, 1413, 1435, 1477, 1479, 1490, 1495, 1497, 1505, 1610, 1752, 3032, 3068, 3090, 3094, 3097, 3106, 3134, 3155, 3163, 3187, 3191, 3497, 3615
Zero-point energy: 6.363 eV
Entropy at 298.15 K (vibrations below 60 cm^-1 counted as 60): 562.1 J/(mol K)
Rotational constants (GHz): 0.619, 0.275, 0.234

COC(=O)[C@@]12C[C@@H]([C@@H](N)C(=O)CS(=O)(=O)CN)C[C@]1(N)O[C@H](Cl)N2, C12H21ClN4O6S

45
COC(=O)[C@@]12C[C@@H]([C@@H](N)C(=O)CS(=O)(=O)CN)C[C@]1(N)O[C@H](Cl)N2 C12H21ClN4O6S
Cl -0.59 2.62 0.80
C 0.51 -0.69 0.03
O -0.61 -0.78 3.05
S 0.54 -0.28 3.75
H 2.99 -2.78 0.36
O -0.01 2.06 -1.76
O -2.08 0.55 -3.71
H -1.75 2.95 -1.21
C 1.34 -1.70 0.83
H 1.84 0.80 -3.36
C -1.12 2.11 -0.98
N -0.96 1.10 5.48
H -2.73 0.83 -1.02
H 0.64 -2.21 1.51
H 1.85 1.00 -0.46
C -1.67 -0.53 -3.02
N 2.06 -2.62 -0.03
H 2.08 -0.48 -1.41
H 1.59 -3.51 -0.09
H -0.28 1.93 3.68
H -0.65 0.47 6.21
H 0.97 1.71 4.95
O 3.49 -1.26 1.78
H -1.36 -1.77 -0.37
H -1.79 0.70 5.05
O 1.15 -1.10 4.76
H -0.06 -2.06 -1.55
N 0.87 0.52 -3.31
C -0.96 -0.12 -1.73
C -0.52 -1.31 -0.89
N -1.72 0.85 -0.97
C -2.73 0.24 -4.95
C 2.31 -0.97 1.73
H 2.63 0.60 3.15
H -0.02 -0.05 0.73
H 1.35 0.96 1.94
C 0.36 0.67 -2.00
H -3.61 -0.38 -4.77
H -2.04 -0.30 -5.60
H 0.34 1.07 -3.97
H -3.01 1.19 -5.38
C 0.07 1.29 4.50
C 1.79 0.19 2.57
O -1.84 -1.66 -3.38
C 1.35 0.16 -0.93

Vibrational wavenumbers, cm⁻¹: 22, 32, 38, 42, 62, 65, 72, 85, 88, 96, 109, 122, 145, 155, 160, 173, 199, 211, 218, 242, 255, 276, 283, 294, 303, 333, 341, 351, 360, 390, 398, 402, 418, 433, 446, 488, 499, 520, 551, 600, 613, 638, 656, 668, 724, 746, 755, 776, 800, 817, 823, 837, 853, 866, 871, 888, 894, 921, 928, 976, 985, 1013, 1029, 1077, 1092, 1100, 1106, 1138, 1146, 1151, 1164, 1166, 1182, 1186, 1191, 1204, 1217, 1224, 1241, 1245, 1264, 1273, 1275, 1295, 1306, 1319, 1323, 1349, 1356, 1363, 1387, 1394, 1398, 1404, 1428, 1452, 1464, 1468, 1476, 1481, 1496, 1498, 1509, 1645, 1663, 1674, 1766, 1805, 3009, 3055, 3056, 3065, 3066, 3066, 3101, 3116, 3126, 3136, 3143, 3150, 3157, 3182, 3510, 3514, 3524, 3599, 3612, 3618, 3650
Zero-point energy: 9.805 eV
Entropy at 298.15 K (vibrations below 60 cm^-1 counted as 60): 720.0 J/(mol K)
Rotational constants (GHz): 0.362, 0.133, 0.116